# Computed heats of reaction (isolated molecules, 298.15 K, ±2 kJ/mol)

reaction: heat of reaction (kJ/mol)
O=NCCCCO + ClCl → O=NCC(Cl)CCO + Cl: -127
O=NCCCO + ClCl → O=NCC(Cl)CO + Cl: -124
O=NCCF + C → CCF + CN=O: 6
O=NCCO + C → CCO + CN=O: 17